Reaction thermochemistry (calculated, gas phase, 298.15 K, ±0.03 eV):

reaction                                                                                           ΔH (eV)
OCCc1ccc(-c2ccc(C(F)(F)F)cc2Cl)o1 + Cl = OCCc1ccc(-c2ccc(C(F)(F)F)cc2)o1 + ClCl                    1.149
Cc1ccc(-c2ccc(CCO)o2)cc1 + FC(F)F = OCCc1ccc(-c2ccc(C(F)(F)F)cc2)o1 + C                            -0.233
O=[N+]([O-])c1cc(-c2ccc(C(F)(F)F)cc2)oc1CCO + O = OCCc1ccc(-c2ccc(C(F)(F)F)cc2)o1 + O[N+](=O)[O-]  1.191
O=CCc1ccc(-c2ccc(C(F)(F)F)cc2)o1 + [H][H] = OCCc1ccc(-c2ccc(C(F)(F)F)cc2)o1                        -0.831
OCC(Cl)c1ccc(-c2ccc(C(F)(F)F)cc2)o1 + Cl = OCCc1ccc(-c2ccc(C(F)(F)F)cc2)o1 + ClCl                  1.243
O=[N+]([O-])c1cc(CCO)oc1-c1ccc(C(F)(F)F)cc1 + O = OCCc1ccc(-c2ccc(C(F)(F)F)cc2)o1 + O[N+](=O)[O-]  1.044
C=Cc1ccc(-c2ccc(C(F)(F)F)cc2)o1 + O = OCCc1ccc(-c2ccc(C(F)(F)F)cc2)o1                              -0.270
OCCc1cc(Cl)c(-c2ccc(C(F)(F)F)cc2)o1 + Cl = OCCc1ccc(-c2ccc(C(F)(F)F)cc2)o1 + ClCl                  1.116
O=[N+]([O-])c1cc(CCO)oc1-c1ccc(Cl)cc1 + O = OCCc1ccc(-c2ccc(Cl)cc2)o1 + O[N+](=O)[O-]              1.073
O=CCc1ccc(-c2ccc(Cl)cc2)o1 + [H][H] = OCCc1ccc(-c2ccc(Cl)cc2)o1                                    -0.827
CCc1ccc(-c2ccc(Cl)cc2)o1 + CO = OCCc1ccc(-c2ccc(Cl)cc2)o1 + C                                      -0.279
OCC(Cl)c1ccc(-c2ccc(Cl)cc2)o1 + Cl = OCCc1ccc(-c2ccc(Cl)cc2)o1 + ClCl                              1.250
C=Cc1ccc(-c2ccc(Cl)cc2)o1 + O = OCCc1ccc(-c2ccc(Cl)cc2)o1                                          -0.270
CCO + Cc1ccc(-c2ccc(Cl)cc2)o1 = OCCc1ccc(-c2ccc(Cl)cc2)o1 + C                                      -0.139
OCCc1ccc(-c2ccc(Cl)cc2Cl)o1 + Cl = OCCc1ccc(-c2ccc(Cl)cc2)o1 + ClCl                                1.157
OC(Cl)Cc1ccc(-c2ccc(Cl)cc2)o1 + Cl = OCCc1ccc(-c2ccc(Cl)cc2)o1 + ClCl                              1.460
C=Cc1ccc(Cl)o1 + O = OCCc1ccc(Cl)o1                                                                -0.279
O=CCc1ccc(Cl)o1 + [H][H] = OCCc1ccc(Cl)o1                                                          -0.839
O=[N+]([O-])c1cc(CCO)oc1Cl + O = OCCc1ccc(Cl)o1 + O[N+](=O)[O-]                                    1.060
CCc1ccc(Cl)o1 + CO = OCCc1ccc(Cl)o1 + C                                                            -0.277
CCO + Cc1ccc(Cl)o1 = OCCc1ccc(Cl)o1 + C                                                            -0.135
O=[N+]([O-])c1cc(Cl)oc1CCO + O = OCCc1ccc(Cl)o1 + O[N+](=O)[O-]                                    1.189
OCC(Cl)c1ccc(Cl)o1 + Cl = OCCc1ccc(Cl)o1 + ClCl                                                    1.236
OC(Cl)Cc1ccc(Cl)o1 + Cl = OCCc1ccc(Cl)o1 + ClCl                                                    1.453
Oc1ccc(C2(Cl)CO2)o1 + Cl = Oc1ccc(C2CO2)o1 + ClCl                                                  1.285
Oc1ccc(C2OC2Cl)o1 + Cl = Oc1ccc(C2CO2)o1 + ClCl                                                    1.337
Oc1oc(C2CO2)cc1Cl + Cl = Oc1ccc(C2CO2)o1 + ClCl                                                    1.123
OCC(O)c1ccc(O)o1 = Oc1ccc(C2CO2)o1 + O                                                             0.973
O=[N+]([O-])c1cc(C2CO2)oc1O + O = Oc1ccc(C2CO2)o1 + O[N+](=O)[O-]                                  1.478
Oc1cc(Cl)c(C2CO2)o1 + Cl = Oc1ccc(C2CO2)o1 + ClCl                                                  1.179
O=[N+]([O-])c1cc(O)oc1C1CO1 + O = Oc1ccc(C2CO2)o1 + O[N+](=O)[O-]                                  1.196
Sc1ccc(-c2ccc(Cl)cc2)o1 + Cl = Sc1ccc(-c2ccccc2)o1 + ClCl                                          1.271
O=[N+]([O-])c1cccc(-c2ccc(S)o2)c1 + O = Sc1ccc(-c2ccccc2)o1 + O[N+](=O)[O-]                        1.315
O=[N+]([O-])c1cc(S)oc1-c1ccccc1 + O = Sc1ccc(-c2ccccc2)o1 + O[N+](=O)[O-]                          1.059
Sc1ccc(-c2cccc(Cl)c2)o1 + Cl = Sc1ccc(-c2ccccc2)o1 + ClCl                                          1.268
Sc1oc(C2CO2)cc1Cl + Cl = Sc1ccc(C2CO2)o1 + ClCl                                                    1.096
Sc1cc(Cl)c(C2CO2)o1 + Cl = Sc1ccc(C2CO2)o1 + ClCl                                                  1.142
Sc1ccc(C2(Cl)CO2)o1 + Cl = Sc1ccc(C2CO2)o1 + ClCl                                                  1.261
O=[N+]([O-])c1cc(C2CO2)oc1S + O = Sc1ccc(C2CO2)o1 + O[N+](=O)[O-]                                  1.223
Sc1ccc(C2OC2Cl)o1 + Cl = Sc1ccc(C2CO2)o1 + ClCl                                                    1.346
OCC(O)c1ccc(S)o1 = Sc1ccc(C2CO2)o1 + O                                                             0.996
O=[N+]([O-])c1cc(S)oc1C1CO1 + O = Sc1ccc(C2CO2)o1 + O[N+](=O)[O-]                                  1.160